**Effects of one substituent (computed, isolated molecules, 298.15 K, ±0.02 eV)**

**Bond dissociation enthalpy**

substituent: molecule; product; bond dissociation enthalpy (eV)
- ethyl: CCCC(=O)Nc1cccc(OC(C)=O)c1; CCCC([NH])=O + CC(=O)Oc1c[c]ccc1; 4.788
- isopropyl: CC(=O)Oc1cccc(NC(=O)CC(C)C)c1; CC(=O)Oc1c[c]ccc1 + CC(C)CC([NH])=O; 4.795
- hydroxy: CC(=O)Oc1cccc(NC(=O)CO)c1; CC(=O)Oc1c[c]ccc1 + [NH]C(=O)CO; 4.816
- trifluoromethyl: CC(=O)Oc1cccc(NC(=O)CC(F)(F)F)c1; CC(=O)Oc1c[c]ccc1 + [NH]C(=O)CC(F)(F)F; 4.842
- methylthio: CSCC(=O)Nc1cccc(OC(C)=O)c1; CSCC([NH])=O + CC(=O)Oc1c[c]ccc1; 4.875
- acetamido: CC(=O)NCC(=O)Nc1cccc(OC(C)=O)c1; CC(=O)NCC([NH])=O + CC(=O)Oc1c[c]ccc1; 4.911
- ethynyl: C#CCC(=O)Nc1cccc(OC(C)=O)c1; C#CCC([NH])=O + CC(=O)Oc1c[c]ccc1; 4.912
- cyano: CC(=O)Oc1cccc(NC(=O)CC#N)c1; CC(=O)Oc1c[c]ccc1 + N#CCC([NH])=O; 4.917

**Deprotonation enthalpy**

substituent: molecule; product; deprotonation enthalpy (eV)
- nitro: CC(CN)[N+](=O)[O-]; CC(C[NH-])[N+](=O)[O-]; 16.411
- trifluoromethyl: CC(CN)C(F)(F)F; CC(C[NH-])C(F)(F)F; 16.788
- 2-oxopropyl: CC(=O)CC(C)CN; CC(=O)CC(C)C[NH-]; 16.832
- aminomethyl: CC(CN)CN; CC(C[NH-])CN; 16.871
- acetoxy: CC(=O)OC(C)CN; CC(=O)OC(C)C[NH-]; 16.923
- vinyl: C=CC(C)CN; C=CC(C)C[NH-]; 17.089
- methoxy: COC(C)CN; COC(C)C[NH-]; 17.132
- ethyl: CCC(C)CN; CCC(C)C[NH-]; 17.141

**Proton affinity**

substituent: molecule; product; proton affinity (eV)
- fluoro: O=C(O)c1cccnc1F; O=C(O)c1ccc[nH+]c1F; 9.014
- sulfooxy: O=C(O)c1cccnc1OS(=O)(=O)O; O=C(O)c1ccc[nH+]c1OS(=O)(=O)O; 9.089
- peroxycarboxy: O=C(O)c1cccnc1C(=O)OO; O=C(O)c1ccc[nH+]c1C(=O)OO; 9.149
- acetyl: CC(=O)c1ncccc1C(=O)O; CC(=O)c1[nH+]cccc1C(=O)O; 9.444
- H: 3-carboxypyridine (O=C(O)c1cccnc1); O=C(O)c1ccc[nH+]c1; 9.447
- acetoxy: CC(=O)Oc1ncccc1C(=O)O; CC(=O)Oc1[nH+]cccc1C(=O)O; 9.496
- ethynyl: C#Cc1ncccc1C(=O)O; C#Cc1[nH+]cccc1C(=O)O; 9.553
- methyl: Cc1ncccc1C(=O)O; Cc1[nH+]cccc1C(=O)O; 9.661